## Bond lengths and angles (calculated, gas phase, atoms numbered as in the SMILES, hydrogens last)

### CC(C)(C)c1ccc(C(=O)O)s1

bond	length (Å)
C1-C2	1.526
C2-C3	1.532
C2-C4	1.532
C2-C5	1.511
C5:C6	1.374
C6:C7	1.415
C7:C8	1.370
C8-C9	1.461
C9=O10	1.206
C9-O11	1.350
C8:S12	1.716
S12:C5	1.722

angle	value (degrees)
C1-C2-C3	109.0
C1-C2-C4	109.1
C1-C2-C5	109.9
C3-C2-C4	109.3
C3-C2-C5	109.7
C4-C2-C5	109.7
C2-C5-C6	128.7
C2-C5-S12	120.5
C6-C5-S12	110.9
C5-C6-C7	113.1
C6-C7-C8	112.2
C7-C8-C9	128.9
C7-C8-S12	111.7
C9-C8-S12	119.4

### CC(C)c1ccc(C(N)=O)s1

bond	length (Å)
C1-C2	1.528
C2-C3	1.528
C2-C4	1.501
C4:C5	1.371
C5:C6	1.417
C6:C7	1.371
C7-C8	1.476
C8-N9	1.367
C8=O10	1.217
C7:S11	1.717
S11:C4	1.720

angle	value (degrees)
C1-C2-C3	110.7
C1-C2-C4	111.6
C3-C2-C4	111.5
C2-C4-C5	127.5
C2-C4-S11	121.5
C5-C4-S11	111.1
C4-C5-C6	112.9
C5-C6-C7	112.5
C6-C7-C8	130.6
C6-C7-S11	111.4
C8-C7-S11	118.0
C7-C8-N9	115.8
C7-C8-O10	121.8
N9-C8-O10	122.4

### CC(C)c1ccc(CO)s1

bond	length (Å)
C1-C2	1.528
C2-C3	1.527
C2-C4	1.501
C4:C5	1.366
C5:C6	1.423
C6:C7	1.366
C7-C8	1.493
C8-O9	1.421
C7:S10	1.724
S10:C4	1.726

angle	value (degrees)
C1-C2-C3	110.7
C1-C2-C4	111.4
C3-C2-C4	111.9
C2-C4-C5	127.9
C2-C4-S10	121.6
C5-C4-S10	110.6
C4-C5-C6	113.1
C5-C6-C7	113.0
C6-C7-C8	127.7
C6-C7-S10	110.8
C8-C7-S10	121.6
C7-C8-O9	113.2
C7-S10-C4	92.6

### CC(C)c1ccc(Cc2ccccc2)s1

bond	length (Å)
C1-C2	1.528
C2-C3	1.528
C2-C4	1.501
C4:C5	1.365
C5:C6	1.425
C6:C7	1.364
C7-C8	1.497
C8-C9	1.512
C9:C10	1.395
C10:C11	1.389
C11:C12	1.392
C12:C13	1.389
C13:C14	1.392
C7:S15	1.725
S15:C4	1.729
C14:C9	1.392

angle	value (degrees)
C1-C2-C3	110.7
C1-C2-C4	111.7
C3-C2-C4	111.6
C2-C4-C5	128.1
C2-C4-S15	121.5
C5-C4-S15	110.4
C4-C5-C6	113.2
C5-C6-C7	113.1
C6-C7-C8	128.2
C6-C7-S15	110.6
C8-C7-S15	121.2
C7-C8-C9	114.2
C8-C9-C10	120.8
C8-C9-C14	120.4

### CCc1ccc(C(=O)O)s1

bond	length (Å)
C1-C2	1.527
C2-C3	1.497
C3:C4	1.372
C4:C5	1.415
C5:C6	1.371
C6-C7	1.461
C7=O8	1.206
C7-O9	1.350
C6:S10	1.717
S10:C3	1.717

angle	value (degrees)
C1-C2-C3	113.0
C2-C3-C4	127.7
C2-C3-S10	121.1
C4-C3-S10	111.2
C3-C4-C5	113.0
C4-C5-C6	112.1
C5-C6-C7	128.8
C5-C6-S10	111.8
C7-C6-S10	119.5
C6-C7-O8	125.0
C6-C7-O9	112.3
O8-C7-O9	122.8
C6-S10-C3	91.9

### CCc1ccc([N+](=O)[O-])s1

bond	length (Å)
C1-C2	1.527
C2-C3	1.497
C3:C4	1.372
C4:C5	1.416
C5:C6	1.364
C6-N7	1.435
N7=O8	1.223
N7-O9	1.226
C6:S10	1.712
S10:C3	1.722

angle	value (degrees)
C1-C2-C3	112.9
C2-C3-C4	127.7
C2-C3-S10	120.8
C4-C3-S10	111.6
C3-C4-C5	113.3
C4-C5-C6	110.7
C5-C6-N7	126.2
C5-C6-S10	113.8
N7-C6-S10	120.0
C6-N7-O8	117.6
C6-N7-O9	117.0
O8-N7-O9	125.4
C6-S10-C3	90.6